Bond dissociation enthalpies, calculated (gas phase, 298.15 K, ±1.8 kJ/mol):

CCC(=O)OCO:

{"bond": "C-C", "radicals_formed": "[CH3] (methyl radical) + [CH2]C(=O)OCO", "bond_dissociation_enthalpy_kj_per_mol": 362}
{"bond": "C-O", "radicals_formed": "CCC([O])=O + [CH2]O", "bond_dissociation_enthalpy_kj_per_mol": 389}
{"bond": "C-H", "radicals_formed": "C[CH]C(=O)OCO + [H] (hydrogen atom)", "bond_dissociation_enthalpy_kj_per_mol": 391}
{"bond": "C-C", "radicals_formed": "[CH2]C (ethyl radical) + O=[C]OCO", "bond_dissociation_enthalpy_kj_per_mol": 396}
{"bond": "C-H", "radicals_formed": "CCC(=O)O[CH]O + [H] (hydrogen atom)", "bond_dissociation_enthalpy_kj_per_mol": 410}
{"bond": "C-O", "radicals_formed": "CC[C]=O + [O]CO", "bond_dissociation_enthalpy_kj_per_mol": 415}
{"bond": "C-O", "radicals_formed": "[CH2]OC(=O)CC + [OH] (hydroxyl radical)", "bond_dissociation_enthalpy_kj_per_mol": 421}
{"bond": "C-H", "radicals_formed": "[CH2]CC(=O)OCO + [H] (hydrogen atom)", "bond_dissociation_enthalpy_kj_per_mol": 426}
{"bond": "O-H", "radicals_formed": "CCC(=O)OC[O] + [H] (hydrogen atom)", "bond_dissociation_enthalpy_kj_per_mol": 449}

CCC(=O)OCOC:

{"bond": "C-O", "radicals_formed": "CCC(=O)OC[O] + [CH3] (methyl radical)", "bond_dissociation_enthalpy_kj_per_mol": 346}
{"bond": "C-C", "radicals_formed": "[CH3] (methyl radical) + [CH2]C(=O)OCOC", "bond_dissociation_enthalpy_kj_per_mol": 365}
{"bond": "C-O", "radicals_formed": "[CH2]OC(=O)CC + C[O] (methoxy radical)", "bond_dissociation_enthalpy_kj_per_mol": 372}
{"bond": "C-O", "radicals_formed": "CCC([O])=O + [CH2]OC", "bond_dissociation_enthalpy_kj_per_mol": 375}
{"bond": "C-C", "radicals_formed": "[CH2]C (ethyl radical) + COCO[C]=O", "bond_dissociation_enthalpy_kj_per_mol": 386}
{"bond": "C-H", "radicals_formed": "C[CH]C(=O)OCOC + [H] (hydrogen atom)", "bond_dissociation_enthalpy_kj_per_mol": 392}
{"bond": "C-O", "radicals_formed": "CC[C]=O + COC[O]", "bond_dissociation_enthalpy_kj_per_mol": 405}
{"bond": "C-H", "radicals_formed": "[CH2]OCOC(=O)CC + [H] (hydrogen atom)", "bond_dissociation_enthalpy_kj_per_mol": 407}
{"bond": "C-H", "radicals_formed": "CCC(=O)O[CH]OC + [H] (hydrogen atom)", "bond_dissociation_enthalpy_kj_per_mol": 411}
{"bond": "C-H", "radicals_formed": "[CH2]CC(=O)OCOC + [H] (hydrogen atom)", "bond_dissociation_enthalpy_kj_per_mol": 426}

CCC(=O)OCS:

{"bond": "C-S", "radicals_formed": "[CH2]OC(=O)CC + [SH] (sulfanyl radical)", "bond_dissociation_enthalpy_kj_per_mol": 312}
{"bond": "C-O", "radicals_formed": "CCC([O])=O + [CH2]S", "bond_dissociation_enthalpy_kj_per_mol": 348}
{"bond": "C-C", "radicals_formed": "[CH3] (methyl radical) + [CH2]C(=O)OCS", "bond_dissociation_enthalpy_kj_per_mol": 363}
{"bond": "S-H", "radicals_formed": "CCC(=O)OC[S] + [H] (hydrogen atom)", "bond_dissociation_enthalpy_kj_per_mol": 368}
{"bond": "C-H", "radicals_formed": "C[CH]C(=O)OCS + [H] (hydrogen atom)", "bond_dissociation_enthalpy_kj_per_mol": 391}
{"bond": "C-C", "radicals_formed": "[CH2]C (ethyl radical) + O=[C]OCS", "bond_dissociation_enthalpy_kj_per_mol": 395}
{"bond": "C-H", "radicals_formed": "CCC(=O)O[CH]S + [H] (hydrogen atom)", "bond_dissociation_enthalpy_kj_per_mol": 405}
{"bond": "C-O", "radicals_formed": "CC[C]=O + [O]CS", "bond_dissociation_enthalpy_kj_per_mol": 416}
{"bond": "C-H", "radicals_formed": "[CH2]CC(=O)OCS + [H] (hydrogen atom)", "bond_dissociation_enthalpy_kj_per_mol": 426}